## Enthalpies of isomers, calculated (gas phase, 298.15 K)

### C10H10F3N (±1 kJ/mol)

isomer: relative enthalpy (kJ/mol)
C/N=C/Cc1ccc(C(F)(F)F)cc1: 0
C/N=C\Cc1ccc(C(F)(F)F)cc1: 16

### C6H10F2S2 (±0.8 kJ/mol)

CS[C@H]1CSC[C@@H]1C(F)F: 0
CS[C@H]1CSC[C@H]1C(F)F: 3

### C8H9NO4 (±1 kJ/mol)

CC#CCC(=O)O/N=C/C(=O)OC: 0
CC#CCC(=O)O/N=C\C(=O)OC: 11

### C4H6ClF3O2S (±0.9 kJ/mol)

C[S@](=O)C[C@H](Cl)OC(F)(F)F: 0
C[S@](=O)C[C@@H](Cl)OC(F)(F)F: 2

### C14H13NO3 (±3 kJ/mol)

COC(=O)[C@H]1CC[C@@H](c2ccc(C#N)cc2)C1=O: 0
COC(=O)c1ncccc1-c1ccc(OC)cc1: 47
CO[C@H](c1ccccc1)c1ccc([N+](=O)[O-])cc1: 299

### C8H8N6OS (±1.1 kJ/mol)

C(=N\c1nnno1)/[C@H]1CCc2nnsc2C1: 0
C(=N/c1nnno1)/[C@H]1CCc2nnsc2C1: 8